Computed geometry (isolated molecules, Å, at the energy minimum)

19
C5H5FN4O3S
H -3.241 -0.267 0.605
H -0.600 -0.093 -2.585
C -1.617 -0.387 -0.718
C 1.792 0.095 0.285
C -2.181 -0.489 0.663
O 0.217 -0.414 -2.149
C 0.681 -0.756 0.095
H 2.002 -1.875 2.593
F 1.154 3.511 -1.354
H -2.021 -1.479 1.082
O -0.136 2.172 -0.159
N 2.451 -0.319 1.368
N 0.678 -1.670 1.060
H -1.690 0.240 1.308
N 1.741 -1.348 1.778
C 0.916 2.399 -0.648
N -0.296 -0.741 -0.888
S 2.390 1.450 -0.633
O -2.240 -0.031 -1.704
SMILES: CC(=O)N(O)c1n[nH]nc1SC(=O)F

41
C11H23N2O3PS
P 0.702 -1.718 2.470
C 0.055 -0.188 0.055
H 0.199 -3.661 1.122
H 3.245 -0.627 2.679
C -0.777 -0.541 -2.334
N -1.518 3.667 -2.820
H -0.756 -1.252 -3.161
C 0.533 1.227 -0.345
C -0.044 -1.149 -1.142
H -2.006 0.379 -0.056
H -1.824 -0.355 -2.103
H 4.382 -0.729 1.304
H -1.740 -0.968 1.024
H -0.556 -2.054 -0.810
H -2.399 3.604 -3.311
H -0.441 -1.297 4.502
O -1.425 3.537 -0.316
C -0.107 0.754 -2.778
O -2.703 1.862 -1.639
O 2.744 -0.517 -0.457
N 1.037 -0.739 1.065
C -0.354 -3.090 1.867
C -1.322 -0.025 0.686
H -0.610 1.182 -3.646
H -0.118 0.219 3.671
H 0.961 -1.428 -1.452
H 1.606 1.214 -0.490
H 0.315 1.916 0.472
C 3.444 -1.090 1.717
C 2.384 -0.772 0.680
H -0.523 -3.742 2.726
H -1.293 0.676 1.517
H -1.320 -2.805 1.456
H 3.518 -2.162 1.882
C -0.477 -0.800 3.531
C -0.027 1.790 -1.659
H 0.642 2.597 -1.966
H -1.286 4.620 -2.579
H -1.506 -0.778 3.187
S -1.558 2.708 -1.475
H 0.922 0.536 -3.075
SMILES: CC(=O)N(P(C)C)[C@]1(C)CCC[C@@H](S(N)(=O)=O)C1

21
C6H7N7O
H 1.835 -1.774 -1.006
C -1.962 1.431 0.998
H -2.426 0.549 1.435
C 1.346 -0.201 1.512
N 1.602 -1.172 -3.041
O -1.754 1.583 -1.379
H -2.705 2.204 0.837
H 1.930 -1.195 3.299
N -0.305 0.194 -0.326
C 1.325 -1.143 -1.710
C 0.326 -0.222 -1.505
N -0.583 -1.310 1.550
N 1.259 -1.027 2.571
N 0.833 -0.327 -3.660
H -1.202 1.784 1.692
H 2.200 0.414 1.300
C -1.360 1.097 -0.337
N 0.090 -1.686 2.596
H -0.654 0.938 -2.959
N 0.054 0.258 -2.733
C 0.151 -0.395 0.867
SMILES: CC(=O)N(c1c[nH]nn1)c1cnn[nH]1

33
C11H16N3O2P
H -1.458 -3.385 0.120
H -1.824 1.899 -0.185
O -0.604 1.770 -2.091
C 2.320 0.626 1.297
O -0.800 2.108 2.514
H 2.901 2.137 3.389
H -2.710 2.556 1.845
C -0.341 0.869 0.661
C -1.238 -2.319 0.039
C 1.191 -2.820 -1.204
C -1.149 0.049 -3.638
C 1.491 1.304 2.198
N -0.042 -0.337 -1.450
H 1.028 -3.898 -1.199
H -1.296 0.901 -4.294
N 1.945 1.824 3.411
C -0.587 0.578 -2.342
H -2.106 -0.440 -3.463
H -2.173 -1.764 0.076
H -0.493 -0.682 -4.103
H 1.596 -2.518 -0.240
C 1.830 0.105 0.102
H 1.906 -2.590 -1.993
H -0.609 -2.019 0.878
H -2.456 0.900 2.481
C 0.479 0.205 -0.235
H 2.509 -0.378 -0.586
H 1.334 2.529 3.792
C -2.037 1.705 1.875
H 3.370 0.514 1.534
N -1.715 1.205 0.549
P -0.420 -2.036 -1.572
C 0.160 1.403 1.833
SMILES: CC(=O)N(c1ccc(N)c2c1NCO2)P(C)C

35
C11H17N3O3S
H -2.085 -1.128 -0.577
H 0.577 2.040 5.542
H 1.199 2.548 -0.514
H -1.441 1.514 0.131
C -1.515 -0.168 -3.070
C -0.562 -0.898 -2.126
H 0.973 -1.277 -3.611
N 0.250 0.104 -1.359
N -0.129 1.866 4.843
C 1.079 0.988 -2.012
H 1.033 -2.356 -2.205
S -0.277 0.276 4.510
C 0.372 -1.830 -2.895
O 1.193 1.003 -3.225
H -2.189 0.475 -2.502
N -0.884 0.960 2.037
H -0.770 -2.306 -0.469
H -0.971 0.433 -3.791
H -1.977 -2.441 -1.745
H 2.413 2.606 -1.811
H -2.119 -0.901 -3.606
H -1.013 2.319 5.015
C 1.857 1.954 -1.146
H -0.219 -2.573 -3.430
C 0.953 -0.589 2.218
C -1.392 -1.735 -1.157
H 1.810 -1.254 0.352
H 2.549 1.426 -0.492
C -0.038 0.221 2.748
O 0.843 -0.383 5.102
C 1.062 -0.638 0.833
C -0.759 0.907 0.715
H 1.602 -1.152 2.871
O -1.616 -0.134 4.765
C 0.193 0.121 0.062
SMILES: CC(=O)N(c1ccc(S(N)(=O)=O)nc1)C(C)(C)C

26
C10H11F2NO2
F 2.813 1.352 -1.011
H -1.497 -3.792 -0.112
O -1.568 -2.904 -0.470
O -0.034 3.518 -0.175
F 1.280 0.922 -2.474
H -1.870 1.336 0.901
H -1.325 0.677 -1.725
C -1.077 1.962 1.308
C 1.385 -1.823 1.415
C -0.130 2.373 0.215
H -1.492 -0.982 -2.302
C -0.495 -0.819 -0.424
H 1.478 2.722 -1.608
C -1.512 -0.347 -1.417
N 0.634 1.350 -0.334
C 1.465 -0.506 0.992
H 2.108 -2.214 2.115
C 1.543 1.667 -1.371
H -1.506 2.864 1.730
H 0.296 -3.673 1.266
H -2.518 -0.419 -1.001
C 0.527 -0.017 0.085
C -0.554 -2.141 0.032
H 2.247 0.149 1.346
H -0.567 1.386 2.078
C 0.369 -2.643 0.939
SMILES: CC(=O)N(c1cccc(O)c1C)C(F)F